Conformers, computed (gas phase, atoms numbered as in the SMILES, hydrogens last, machine-learned potential, ±0.004 eV):

C=Cc1ccc([Si](C)(C)C)o1

{"conformer": "1", "shape": "C1-C2-C3-C4 -180°; C5-C6-Si7-C8 -120°", "energy_above_the_lowest_ev": 0.000}
{"conformer": "2", "shape": "C1-C2-C3-C4 2°; C5-C6-Si7-C8 119°", "energy_above_the_lowest_ev": 0.055}

CC#Cc1ccc(B(O)O)o1

{"conformer": "1", "shape": "C6-C7-B8-O9 1°; C7-B8-O9-H17 -180°; C7-B8-O10-H18 0°", "energy_above_the_lowest_ev": 0.000}
{"conformer": "2", "shape": "C6-C7-B8-O9 -1°; C7-B8-O9-H17 0°; C7-B8-O10-H18 0°", "energy_above_the_lowest_ev": 0.100}
{"conformer": "3", "shape": "C6-C7-B8-O9 0°; C7-B8-O9-H17 0°; C7-B8-O10-H18 -180°", "energy_above_the_lowest_ev": 0.127}

CC#Cc1ccc(C(=O)O)o1

{"conformer": "1", "shape": "C6-C7-C8-O9 0°; C7-C8-O10-H17 -180°", "energy_above_the_lowest_ev": 0.000}
{"conformer": "2", "shape": "C6-C7-C8-O9 179°; C7-C8-O10-H17 180°", "energy_above_the_lowest_ev": 0.005}
{"conformer": "3", "shape": "C6-C7-C8-O9 0°; C7-C8-O10-H17 0°", "energy_above_the_lowest_ev": 0.067}
{"conformer": "4", "shape": "C6-C7-C8-O9 177°; C7-C8-O10-H17 -2°", "energy_above_the_lowest_ev": 0.249}

CC#Cc1ccc(C(N)=O)o1

{"conformer": "1", "shape": "C6-C7-C8-N9 180°; C7-C8-N9-H17 -2°", "energy_above_the_lowest_ev": 0.000}
{"conformer": "2", "shape": "C6-C7-C8-N9 -11°; C7-C8-N9-H17 -24°", "energy_above_the_lowest_ev": 0.166}

CC#Cc1ccc(CC(C)=O)o1

{"conformer": "1", "shape": "C6-C7-C8-C9 114°; C7-C8-C9-C10 -35°", "energy_above_the_lowest_ev": 0.000}
{"conformer": "2", "shape": "C6-C7-C8-C9 -94°; C7-C8-C9-C10 -44°", "energy_above_the_lowest_ev": 0.001}
{"conformer": "3", "shape": "C6-C7-C8-C9 94°; C7-C8-C9-C10 71°", "energy_above_the_lowest_ev": 0.010}
{"conformer": "4", "shape": "C6-C7-C8-C9 5°; C7-C8-C9-C10 173°", "energy_above_the_lowest_ev": 0.051}
{"conformer": "5", "shape": "C6-C7-C8-C9 -60°; C7-C8-C9-C10 -158°", "energy_above_the_lowest_ev": 0.079}

CC#Cc1ccc(Cc2ccccc2)o1

{"conformer": "1", "shape": "C6-C7-C8-C9 -1°; C7-C8-C9-C10 -85°", "energy_above_the_lowest_ev": 0.000}
{"conformer": "2", "shape": "C6-C7-C8-C9 112°; C7-C8-C9-C10 -38°", "energy_above_the_lowest_ev": 0.025}
{"conformer": "3", "shape": "C6-C7-C8-C9 112°; C7-C8-C9-C10 -67°", "energy_above_the_lowest_ev": 0.026}
{"conformer": "4", "shape": "C6-C7-C8-C9 112°; C7-C8-C9-C10 -79°", "energy_above_the_lowest_ev": 0.027}
{"conformer": "5", "shape": "C6-C7-C8-C9 -107°; C7-C8-C9-C10 99°", "energy_above_the_lowest_ev": 0.027}